# Bond strengths (calculated, gas phase, 298.15 K, from a machine-learned potential, ±1.9 kJ/mol)

## FC1OC1Br

| bond | radicals formed | bond dissociation enthalpy (kJ/mol) |
| --- | --- | --- |
| C-Br | FC1[CH]O1 + [Br] | 307 |
| C-H | FC1O[C]1Br + [H] | 429 |
| C-H | F[C]1OC1Br + [H] | 450 |
| C-F | [F] + BrC1[CH]O1 | 507 |

## C=CCC(C=O)=NO

| bond | radicals formed | bond dissociation enthalpy (kJ/mol) |
| --- | --- | --- |
| N-O | C=CCC(=[N])C=O + [OH] | 271 |
| C-H | C=C[CH]C(C=O)=NO + [H] | 334 |
| O-H | C=CCC(C=O)=N[O] + [H] | 346 |
| C-C | [CH2]C=C + O=C[C]=NO | 359 |
| C-C | [CH]=C + [CH2]C(C=O)=NO | 368 |
| C-C | C=CC[C]=NO + [CH]=O | 381 |
| C-H | C=CCC([C]=O)=NO + [H] | 391 |
| C-H | C=[C]CC(C=O)=NO + [H] | 455 |
| C-H | [CH]=CCC(C=O)=NO + [H] | 467 |

## C#CC1COC(C(N)=O)C1

| bond | radicals formed | bond dissociation enthalpy (kJ/mol) |
| --- | --- | --- |
| C-C | C#CC1C[CH]OC1 + N[C]=O | 353 |
| C-H | C#CC1CO[C](C(N)=O)C1 + [H] | 362 |
| C-H | C#C[C]1COC(C(N)=O)C1 + [H] | 365 |
| C-H | C#CC1[CH]OC(C(N)=O)C1 + [H] | 401 |
| C-H | C#CC1[CH]C(C(N)=O)OC1 + [H] | 419 |
| C-N | C#CC1COC([C]=O)C1 + [NH2] | 428 |
| N-H | C#CC1COC(C([NH])=O)C1 + [H] | 482 |
| C-C | [C]#C + NC(=O)C1C[CH]CO1 | 515 |
| C-H | [C]#CC1COC(C(N)=O)C1 + [H] | 559 |

## [C-]#[N+]CS(C)(=O)=O

| bond | radicals formed | bond dissociation enthalpy (kJ/mol) |
| --- | --- | --- |
| C-S | [C-]#[N+][CH2] + C[S](=O)=O | 251 |
| C-S | [C-]#[N+]C[S](=O)=O + [CH3] | 310 |
| C-H | [C-]#[N+][CH]S(C)(=O)=O + [H] | 401 |
| C-H | [C-]#[N+]CS([CH2])(=O)=O + [H] | 439 |

## CP(C)C(CO)C[SiH3]

| bond | radicals formed | bond dissociation enthalpy (kJ/mol) |
| --- | --- | --- |
| C-P | C[P]C + OC[CH]C[SiH3] | 287 |
| C-P | [CH3] + C[P]C(CO)C[SiH3] | 314 |
| C-C | CP(C)[CH]C[SiH3] + [CH2]O | 330 |
| C-C | CP(C)[CH]CO + [CH2][SiH3] | 339 |
| C-Si | [CH2]C(CO)P(C)C + [SiH3] | 349 |
| C-H | CP(C)[C](CO)C[SiH3] + [H] | 387 |
| C-O | [CH2]C(C[SiH3])P(C)C + [OH] | 387 |
| Si-H | CP(C)C(CO)C[SiH2] + [H] | 387 |
| C-H | CP(C)C([CH]O)C[SiH3] + [H] | 392 |
| C-H | CP(C)C([CH][SiH3])CO + [H] | 396 |
| C-H | [CH2]P(C)C(CO)C[SiH3] + [H] | 406 |
| O-H | CP(C)C(C[O])C[SiH3] + [H] | 440 |

## CC(C)(C)C1CCN(C(C)(C)C)C(=O)C1

| bond | radicals formed | bond dissociation enthalpy (kJ/mol) |
| --- | --- | --- |
| C-C | C[C](C)N1CCC(C(C)(C)C)CC1=O + [CH3] | 343 |
| C-C | C[C](C)C + CC(C)(C)N1CC[CH]CC1=O | 348 |
| C-C | [CH3] + C[C](C)C1CCN(C(C)(C)C)C(=O)C1 | 359 |
| C-N | CC(C)(C)C1CC[N]C(=O)C1 + C[C](C)C | 360 |
| C-H | CC(C)(C)C1C[CH]N(C(C)(C)C)C(=O)C1 + [H] | 379 |
| C-H | CC(C)(C)C1[CH]C(=O)N(C(C)(C)C)CC1 + [H] | 388 |
| C-H | CC(C)(C)[C]1CCN(C(C)(C)C)C(=O)C1 + [H] | 401 |
| C-H | CC(C)(C)C1[CH]CN(C(C)(C)C)C(=O)C1 + [H] | 411 |
| C-H | [CH2]C(C)(C)N1CCC(C(C)(C)C)CC1=O + [H] | 425 |
| C-H | [CH2]C(C)(C)C1CCN(C(C)(C)C)C(=O)C1 + [H] | 427 |